# Conformers (calculated, isolated molecules, atoms numbered as in the SMILES, hydrogens last, from a machine-learned potential, ±0.1 kcal/mol)

## CCc1ccc(C=O)c(Oc2cc(N)c(/C=N/O)c3ccsc23)c1

conformer: shape | ΔE (kcal/mol)
- 1: C1-C2-C3-C4 96°; C5-C6-C7-O8 2°; C6-C9-O10-C11 -154°; C9-O10-C11-C12 -124°; C12-C13-N14-H34 -20°; hydrogen bond N14-H···N17 1.97 Å | 0.00
- 2: C1-C2-C3-C4 -88°; C5-C6-C7-O8 -1°; C6-C9-O10-C11 124°; C9-O10-C11-C12 -22°; C12-C13-N14-H34 -21°; hydrogen bond N14-H···N17 1.97 Å | 0.16
- 3: C1-C2-C3-C4 -85°; C5-C6-C7-O8 -2°; C6-C9-O10-C11 -86°; C9-O10-C11-C12 2°; C12-C13-N14-H34 -169°; hydrogen bond N14-H···N17 1.96 Å | 0.21
- 4: C1-C2-C3-C4 86°; C5-C6-C7-O8 -1°; C6-C9-O10-C11 118°; C9-O10-C11-C12 -18°; C12-C13-N14-H34 -21°; hydrogen bond N14-H···N17 1.97 Å | 0.22
- 5: C1-C2-C3-C4 180°; C5-C6-C7-O8 0°; C6-C9-O10-C11 -98°; C9-O10-C11-C12 4°; C12-C13-N14-H34 22°; hydrogen bond N14-H···N17 1.97 Å | 0.67

## CCc1ccc(C=O)c(Oc2cc(N)c(/C=N\O)c3ccsc23)c1

- 1: C1-C2-C3-C4 -91°; C5-C6-C7-O8 -2°; C6-C9-O10-C11 161°; C9-O10-C11-C12 119°; C12-C13-N14-H34 -15°; hydrogen bond N14-H···O18 1.96 Å | 0.00
- 2: C1-C2-C3-C4 19°; C5-C6-C7-O8 -3°; C6-C9-O10-C11 -82°; C9-O10-C11-C12 -4°; C12-C13-N14-H34 147°; hydrogen bond N14-H···O18 1.95 Å | 1.02